# Calculated geometry (isolated molecules, Å, at the energy minimum)

## O=C(/C=C(\O)CO)Cc1ccc(Cl)cc1, C11H11ClO3

26
O=C(/C=C(\O)CO)Cc1ccc(Cl)cc1 C11H11ClO3
C -1.4928 -2.6220 1.0891
C -0.8276 -0.2289 -1.8015
C 0.0310 1.6035 -0.2745
H 0.1809 2.1341 2.5975
H 1.8577 2.3556 -1.5446
H -0.7727 1.3781 0.4070
H -0.6457 -0.5773 -2.8163
C 0.4625 -2.1548 -0.8320
C 0.8566 3.4009 1.2983
Cl -0.1449 -4.6857 2.1893
O 1.0742 1.1131 -2.3228
H 0.6052 4.4273 1.0335
O 1.9180 2.9431 -0.7476
H -1.8363 0.1824 -1.7456
O -0.1147 2.9632 2.2173
H 1.5166 -3.8031 0.0665
C -0.3490 -3.4048 1.0427
H 1.2261 -1.9725 -1.5772
C 0.1682 0.8753 -1.5135
H 1.8609 3.4154 1.7291
C 0.6346 -3.1805 0.0872
H -2.5420 -0.9870 0.1919
H -2.2480 -2.8148 1.8366
C -1.6489 -1.5976 0.1611
C -0.6797 -1.3532 -0.8080
C 0.9098 2.5901 0.0368

Rotational constants (GHz): 0.872, 0.246, 0.217

## O=C(/C=C(/O)CO)Cc1cccs1, C9H10O3S

23
O=C(/C=C(/O)CO)Cc1cccs1 C9H10O3S
S -2.4157 -1.1005 -1.2831
C -2.1452 0.0322 -0.0153
H -3.5983 -3.1241 -0.6097
H 2.8673 1.7011 -1.0193
C -2.6542 -0.4339 1.1653
O 2.8208 -0.6428 1.1186
O 0.5560 1.6143 -1.5848
H -1.8340 1.8702 -1.0930
C 2.1587 0.0959 0.2217
O 4.3804 0.2947 -0.6632
H 4.8503 1.0902 -0.4124
C 0.8328 0.2996 0.3603
C -3.2120 -2.1930 -0.2319
C 0.0721 1.1013 -0.5842
H -2.5910 0.1243 2.0880
H -1.4748 1.9215 0.6361
H -3.7318 -2.2420 1.8605
C -3.2688 -1.7111 1.0435
H 2.7091 0.1699 -1.8453
C -1.4056 1.3081 -0.2650
H 3.7462 -0.6503 0.8242
H 0.3239 -0.1559 1.1975
C 3.0137 0.6304 -0.9084

Rotational constants (GHz): 1.447, 0.338, 0.315